One bond to hydrogen stretched or pressed: computed positions (pm) and forces (nN, ±0.014); atoms in the order of the SMILES, hydrogens last

molecule	bond	relaxed length (pm)	length (pm)	force on H, away from its neighbour (nN)	energy above the relaxed shape (zJ)
N[C@@H]1[C@H]2[C@H](CCO)[C@@H]12	C4–H13	109.1	141.9	-6.701	151
c1cc([C@H]2CO2)ccc1C1CC1	C4–H15	108.5	130.2	-6.386	85

N[C@@H]1[C@H]2[C@H](CCO)[C@@H]12

atom x y z Fx Fy Fz
N1 -213.2 -209.2 117.3 0.010 -0.036 -0.040
C2 -168.3 -78.0 78.7 0.004 -0.103 -0.009
C3 -110.1 -66.3 -57.9 -0.014 0.573 0.032
C4 -22.2 51.9 -36.3 -2.831 4.076 1.883
C5 98.0 72.1 -124.9 -0.193 0.580 0.110
C6 204.3 157.0 -57.0 0.042 0.034 0.010
O7 257.0 95.8 59.4 0.022 -0.034 -0.030
C8 -21.0 -61.0 62.7 -0.043 0.477 -0.027
H9 -308.3 -224.1 86.6 0.019 0.013 -0.001
H10 -213.1 -218.1 218.0 0.011 0.004 0.020
H11 -224.2 7.9 116.3 0.071 0.069 -0.058
H12 -107.9 -140.3 -135.8 -0.064 0.036 -0.080
H13 -85.0 172.2 5.0 3.034 -5.640 -1.974
H14 140.5 -24.8 -151.8 -0.056 -0.057 0.084
H15 67.4 121.9 -217.1 -0.001 -0.015 0.004
H16 162.8 255.5 -33.0 -0.034 -0.037 -0.021
H17 288.9 172.1 -123.7 0.004 -0.026 -0.013
H18 182.9 74.4 116.6 -0.031 0.039 0.029
H19 57.0 -131.2 86.3 0.047 0.050 0.080

c1cc([C@H]2CO2)ccc1C1CC1

atom x y z Fx Fy Fz
C1 -101.1 116.7 -46.9 -0.003 -0.045 0.007
C2 -179.3 39.9 38.6 0.007 0.005 -0.033
C3 -123.8 -67.3 107.9 -0.284 0.275 0.068
C4 -209.0 -151.1 195.6 -4.716 2.110 2.175
C5 -206.2 -297.5 188.0 -0.273 0.043 0.016
O6 -142.7 -228.6 295.7 -0.153 0.362 -0.200
C7 11.8 -94.9 91.4 0.010 -0.077 0.077
C8 89.6 -17.8 6.4 -0.007 -0.014 0.002
C9 34.3 89.1 -64.7 0.013 0.044 -0.006
C10 114.9 173.2 -156.5 -0.004 0.022 -0.036
C11 258.7 206.0 -124.9 -0.011 -0.061 0.014
C12 226.8 112.9 -237.7 -0.003 0.051 0.004
H13 -145.7 199.6 -100.2 -0.013 0.009 -0.004
H14 -284.1 63.6 51.5 0.009 -0.010 0.029
H15 -319.3 -95.3 236.4 5.405 -2.695 -2.076
H16 -293.8 -354.8 215.5 -0.004 0.001 -0.005
H17 -138.4 -343.7 117.4 0.015 -0.009 -0.032
H18 56.2 -176.2 147.3 0.003 0.012 -0.005
H19 194.8 -41.0 -3.8 -0.008 -0.007 -0.001
H20 58.5 251.6 -205.2 0.016 -0.021 0.011
H21 299.4 163.7 -34.2 -0.007 0.002 -0.007
H22 293.8 305.1 -148.9 0.009 0.021 -0.006
H23 240.2 148.6 -338.6 -0.001 -0.007 0.006
H24 245.9 7.6 -223.5 0.002 -0.012 0.006